Computed electron affinities of radicals (gas phase, 298.15 K, ±2 kJ/mol):

{"radical": "C=Cn1nnc([N]O)n1", "anion": "C=Cn1nnc([N-]O)n1", "electron_affinity_kj_per_mol": 200}
{"radical": "C=Cn1nnc(N[O])n1", "anion": "C=Cn1nnc(N[O-])n1", "electron_affinity_kj_per_mol": 144}